Relaxed molecules, calculated positions (Å). Atoms in the order of the SMILES, hydrogens last

O=C(O)C[C@H]1NC(=O)[C@@H]1c1ccco1

atom  x (Å)   y (Å)   z (Å)
O1    -2.833  0.750   2.134
C2    -2.115  1.684   1.883
O3    -2.260  2.891   2.457
C4    -0.977  1.661   0.902
C5    -0.753  0.274   0.351
N6    -1.857  -0.252  -0.452
C7    -1.111  -0.489  -1.571
O8    -1.346  -1.022  -2.621
C9    0.133   0.161   -0.925
C10   1.320   -0.712  -0.859
C11   1.604   -1.930  -1.384
C12   2.928   -2.254  -0.942
C13   3.340   -1.211  -0.186
O14   2.373   -0.253  -0.120
H15   -3.015  2.824   3.055
H16   -1.216  2.360   0.098
H17   -0.078  2.035   1.397
H18   -0.440  -0.414  1.136
H19   -2.759  -0.594  -0.164
H20   0.368   1.135   -1.355
H21   0.953   -2.503  -2.019
H22   3.494   -3.142  -1.162
H23   4.246   -0.997  0.349

Angles: O1–C2–O3 123°, O1–C2–C4 125°, O3–C2–C4 112°, C2–C4–C5 111°, C4–C5–N6 115°, C4–C5–C9 117°, N6–C5–C9 87°, C5–N6–C7 96°, N6–C7–O8 133°, N6–C7–C9 91°, O8–C7–C9 135°, C5–C9–C7 85°, C5–C9–C10 118°, C7–C9–C10 115°, C9–C10–C11 133°, C9–C10–O14 116°, C11–C10–O14 110°, C10–C11–C12 106°, C11–C12–C13 106°, C12–C13–O14 111°, C10–O14–C13 107°

C=C(C)[C@H]1O[C@H]1c1ccc(OC)cc1

atom  x (Å)   y (Å)   z (Å)
C1    1.116   -1.781  -2.182
C2    1.977   -1.390  -1.244
C3    2.414   -2.253  -0.099
C4    2.581   -0.037  -1.259
O5    1.975   0.973   -2.058
C6    1.919   1.133   -0.640
C7    0.591   1.056   0.015
C8    -0.568  0.787   -0.697
C9    -1.805  0.709   -0.057
C10   -1.879  0.900   1.319
O11   -3.028  0.843   2.043
C12   -4.218  0.567   1.331
C13   -0.718  1.177   2.046
C14   0.499   1.257   1.396
H15   0.683   -2.771  -2.160
H16   0.834   -1.114  -2.984
H17   1.977   -3.247  -0.168
H18   2.110   -1.804  0.848
H19   3.501   -2.354  -0.076
H20   3.668   -0.019  -1.277
H21   2.573   1.912   -0.262
H22   -0.507  0.649   -1.767
H23   -2.689  0.506   -0.641
H24   -5.012  0.555   2.070
H25   -4.423  1.340   0.589
H26   -4.167  -0.405  0.837
H27   -0.799  1.330   3.113
H28   1.392   1.481   1.966

Angles: C1–C2–C3 124°, C1–C2–C4 122°, C3–C2–C4 114°, C2–C4–O5 119°, C2–C4–C6 122°, O5–C4–C6 59°, C4–O5–C6 63°, C4–C6–O5 59°, C4–C6–C7 123°, O5–C6–C7 118°, C6–C7–C8 122°, C6–C7–C14 119°, C8–C7–C14 119°, C7–C8–C9 121°, C8–C9–C10 120°, C9–C10–O11 124°, C9–C10–C13 120°, O11–C10–C13 116°, C10–O11–C12 117°, C10–C13–C14 120°, C7–C14–C13 121°

O=CC/N=C/C(=O)O

atom  x (Å)   y (Å)   z (Å)
O1    1.710   1.379   -2.548
C2    1.496   1.142   -1.388
C3    1.033   -0.215  -0.901
N4    0.199   -0.065  0.273
C5    -0.925  -0.649  0.291
C6    -1.792  -0.501  1.507
O7    -2.863  -1.032  1.592
O8    -1.267  0.262   2.468
H9    1.646   1.900   -0.602
H10   0.554   -0.754  -1.721
H11   1.934   -0.759  -0.601
H12   -1.324  -1.266  -0.514
H13   -0.401  0.559   2.144

Angles: O1–C2–C3 123°, C2–C3–N4 110°, C3–N4–C5 118°, N4–C5–C6 119°, C5–C6–O7 122°, C5–C6–O8 114°, O7–C6–O8 124°

N4=C5 E: C3 and C6 on opposite sides